Acidities, computed (isolated molecules, 298.15 K, ±2 kJ/mol):

C#CC(=O)CCOC:

ion formed,atom,deprotonation enthalpy (kJ/mol)
C#CC(=O)[CH-]COC,C,1468.2
[C-]#CC(=O)CCOC,C,1504.7

C=CCC(=O)CP(C)C:

ion formed,atom,deprotonation enthalpy (kJ/mol)
C=C[CH-]C(=O)CP(C)C,C,1456.1
C=CCC(=O)[CH-]P(C)C,C,1473.4

N#CC1CCN(C#N)C1:

ion formed,atom,deprotonation enthalpy (kJ/mol)
N#C[C-]1CCN(C#N)C1,C,1494.6